Geometry (calculated, gas phase, Å, at the energy minimum)

**C=CCc1ccc(-c2ccco2)s1, C11H10OS**

23
C11H10OS
C -1.7218 -3.3229 2.3389
C -0.8335 -2.3528 2.5460
C 0.5060 -2.2888 1.8726
C 0.6970 -1.0357 1.0713
C 1.7085 -0.1213 1.1543
C 1.5862 0.9405 0.2178
C 0.4725 0.8181 -0.5702
C 0.0321 1.6975 -1.6268
C -0.9625 1.6217 -2.5548
C -0.8730 2.8155 -3.3366
C 0.1642 3.5219 -2.8267
O 0.7297 2.8580 -1.7819
S -0.4321 -0.5902 -0.1553
H -1.5110 -4.1383 1.6592
H -2.6777 -3.3274 2.8415
H -1.0698 -1.5395 3.2230
H 0.6287 -3.1676 1.2359
H 1.3017 -2.3181 2.6200
H 2.5195 -0.2131 1.8615
H 2.2826 1.7582 0.1192
H -1.6616 0.8118 -2.6691
H -1.4938 3.1046 -4.1652
H 0.6082 4.4676 -3.0747

Rotational constants (GHz): 2.098, 0.351, 0.308

**CC(=O)[C@@H]1C(=O)NC(=O)[C@H]1C(C)(C)C, C10H15NO3**

29
C10H15NO3
C -3.0737 -1.3305 -0.8747
C -1.6278 -1.0725 -1.1731
O -0.9609 -1.7830 -1.8880
C -1.0191 0.1683 -0.5149
C -1.4808 1.4321 -1.2377
O -2.6082 1.7430 -1.5311
N -0.3553 2.1824 -1.4824
C 0.8376 1.5994 -1.0717
O 1.9094 2.1398 -1.1680
C 0.5095 0.2128 -0.5377
C 1.2076 -0.1498 0.7900
C 0.6622 -1.4931 1.2764
C 2.7109 -0.2977 0.5543
C 0.9603 0.9232 1.8488
H -3.1845 -1.5481 0.1890
H -3.6511 -0.4308 -1.0862
H -3.4310 -2.1707 -1.4611
H -1.4215 0.2462 0.4973
H -0.3908 3.0851 -1.9290
H 0.8445 -0.4941 -1.3033
H 0.7838 -2.2630 0.5136
H -0.3952 -1.4379 1.5407
H 1.2044 -1.8075 2.1683
H 3.1493 0.6298 0.1956
H 2.9078 -1.0783 -0.1821
H 3.2017 -0.5820 1.4859
H 1.3882 1.8797 1.5472
H -0.1042 1.0670 2.0445
H 1.4269 0.6302 2.7894

Rotational constants (GHz): 0.920, 0.627, 0.464

**CC(=O)CNC(=O)c1cccc(C)c1, C11H13NO2**

27
C11H13NO2
C -4.6734 0.4008 -2.3476
C -3.1904 0.3170 -2.1267
O -2.3863 0.4488 -3.0239
C -2.7391 0.0567 -0.7078
N -1.3121 -0.0593 -0.6659
C -0.6685 -0.1699 0.5210
O -1.2832 -0.2176 1.5766
C 0.8251 -0.2315 0.4681
C 1.5359 -0.5332 -0.6927
C 2.9239 -0.5829 -0.6543
C 3.6002 -0.3309 0.5331
C 2.9032 -0.0317 1.7040
C 3.6334 0.2594 2.9843
C 1.5130 0.0078 1.6553
H -5.1082 1.1566 -1.6940
H -5.1365 -0.5525 -2.0928
H -4.8780 0.6433 -3.3851
H -3.2237 -0.8495 -0.3356
H -3.0938 0.8697 -0.0669
H -0.8260 0.1282 -1.5264
H 1.0243 -0.7626 -1.6173
H 3.4780 -0.8284 -1.5493
H 4.6815 -0.3760 0.5543
H 4.5791 -0.2777 3.0272
H 3.8524 1.3242 3.0711
H 3.0355 -0.0270 3.8471
H 0.9337 0.2183 2.5442

Rotational constants (GHz): 1.891, 0.291, 0.257

**O=C(O)[C@@]1(O[C@@H]2CCCN2)CNC[C@@H]1F, C9H15FN2O3**

30
C9H15FN2O3
O -0.4880 3.1527 -1.0052
C -0.5606 2.1915 -0.2792
O -0.8709 2.2949 1.0032
C -0.3509 0.8008 -0.8818
O -0.3230 -0.2730 0.0303
C 0.7327 -0.3405 0.9787
C 1.0034 -1.8110 1.2384
C -0.1382 -2.1719 2.1855
C -0.2479 -0.9333 3.0809
N 0.2521 0.1964 2.2558
C -1.5186 0.4967 -1.8682
N -0.9257 0.0116 -3.1091
C 0.2844 0.8202 -3.2238
C 0.8916 0.8386 -1.8298
F 1.6260 -0.3339 -1.6605
H -0.6847 1.4547 1.4998
H 1.5977 0.2234 0.6352
H 1.9663 -1.9099 1.7426
H 1.0229 -2.3856 0.3174
H 0.0471 -3.0759 2.7602
H -1.0558 -2.3087 1.6163
H 0.3714 -1.0412 3.9716
H -1.2697 -0.7432 3.4003
H 0.9988 0.6839 2.7306
H -2.0575 1.4180 -2.0825
H -2.1945 -0.2305 -1.4274
H -0.6507 -0.9563 -2.9837
H 0.0061 1.8368 -3.5015
H 0.9792 0.4183 -3.9571
H 1.5569 1.6764 -1.6369

Rotational constants (GHz): 0.978, 0.489, 0.393

**CC(C)(C)/C=N\C(=O)Cc1ccc(F)cc1, C13H16FNO**

32
C13H16FNO
C 0.2185 -0.1010 2.1208
C -0.6887 -1.0816 1.3920
C -1.4115 -1.9718 2.4077
C 0.1410 -1.9594 0.4466
C -1.7587 -0.4345 0.5448
N -1.9686 0.7735 0.2314
C -1.2939 1.9222 0.6219
O -1.5205 2.5021 1.6592
C -0.4225 2.5356 -0.4701
C 0.4009 1.5659 -1.2723
C -0.1706 0.8201 -2.3050
C 0.5819 -0.0924 -3.0339
C 1.9201 -0.2471 -2.7177
F 2.6542 -1.1276 -3.4178
C 2.5264 0.4771 -1.7093
C 1.7542 1.3849 -0.9909
H 0.9599 -0.6637 2.6891
H -0.3407 0.5319 2.8065
H 0.7589 0.5386 1.4234
H -2.0602 -2.6931 1.9094
H -2.0185 -1.3745 3.0879
H -0.6798 -2.5256 2.9962
H 0.6819 -1.3502 -0.2781
H 0.8649 -2.5347 1.0246
H -0.4914 -2.6617 -0.0983
H -2.4572 -1.1563 0.1150
H 0.2048 3.2762 0.0213
H -1.1090 3.0725 -1.1283
H -1.2181 0.9521 -2.5387
H 0.1504 -0.6718 -3.8365
H 3.5753 0.3310 -1.4990
H 2.2168 1.9633 -0.2017

Rotational constants (GHz): 0.772, 0.393, 0.315